Computed geometry (isolated molecules, Å, at the energy minimum):

46
C18H27N
H 2.979 0.950 1.406
H 0.081 3.321 -0.874
N -1.772 0.564 -0.228
H 1.460 2.937 1.319
H 0.600 2.389 2.747
C -1.826 -3.557 -1.174
C -1.852 -1.259 -1.904
C 2.134 0.384 1.815
C 0.825 0.895 1.209
H -1.662 3.244 -0.806
C 0.739 0.814 -0.323
H 3.207 0.248 -0.899
C -3.072 1.159 -0.530
H 1.403 -1.624 1.649
C 2.707 -0.723 -0.868
H -1.772 -3.856 0.951
H -1.902 -2.943 -3.230
C 0.602 2.343 1.655
H -1.540 2.474 1.568
H -3.849 0.466 -0.215
H -1.746 -1.423 1.467
C -0.678 2.960 1.106
C -1.791 -0.828 -0.578
C -1.779 -1.772 0.444
H 0.913 -0.456 -2.024
H -0.725 4.019 1.369
C -1.864 -2.617 -2.200
C 1.196 -0.502 -0.969
H -1.876 -0.532 -2.705
H 1.440 1.567 -0.710
H 4.210 -1.319 0.544
C 3.143 -1.492 0.381
H -3.205 2.088 0.019
H -0.662 1.258 -1.903
H 2.917 -1.505 2.508
H 0.015 0.282 1.618
H 2.103 0.621 2.881
C -0.643 1.320 -0.801
H 0.672 -1.364 -0.556
C -1.792 -3.131 0.149
H -1.830 -4.613 -1.405
H 3.028 -2.564 0.205
C 2.372 -1.118 1.646
H -3.211 1.365 -1.602
C -0.754 2.794 -0.406
H 3.057 -1.267 -1.747

Structure: CN(c1ccccc1)[C@H]1CCC[C@@H]2CCCCC[C@H]21

37
C14H20N2O
C 1.396 3.910 0.217
C -1.657 0.132 -0.244
H -3.513 -2.670 0.559
O 1.020 -3.942 -0.721
H -0.097 -0.559 1.036
C 0.772 0.444 -2.054
H -1.620 1.164 0.112
H -0.077 1.027 -2.427
C 1.625 2.594 2.203
C -2.750 -0.649 0.476
H 1.689 0.923 -2.389
C 1.063 1.512 0.107
C 1.653 3.838 1.577
N 0.805 0.316 -0.607
H 1.878 4.731 2.142
H -3.044 -2.136 -1.046
C 1.003 -2.758 -0.432
H 1.416 4.865 -0.290
C -2.763 -2.098 0.010
H 1.841 2.513 3.259
C 1.341 1.446 1.480
C -0.294 -1.957 -0.548
H 2.958 -2.615 0.019
H 0.731 -0.546 -2.500
H -1.142 -2.777 1.252
N 2.092 -2.104 0.049
H -1.384 -3.763 -0.180
C -1.394 -2.739 0.187
H 0.891 2.856 -1.570
H -3.719 -0.178 0.306
H -1.884 0.164 -1.313
H -0.553 -1.967 -1.611
C -0.283 -0.511 -0.038
H -2.565 -0.616 1.554
C 1.100 2.762 -0.515
H 1.361 0.487 1.980
H 2.104 -1.097 -0.038

Structure: CN(c1ccccc1)[C@H]1CCCC[C@@H]1C(N)=O